A distorted molecule: calculated positions (Å) and forces (eV/Å, ±0.009); atoms in the order of the SMILES, hydrogens last

# C[S@](=O)c1ccc(CC(=O)O)[nH]1

Energy above the relaxed shape: 1.033 eV

atom	x (Å)	y (Å)	z (Å)	Fx (eV/Å)	Fy (eV/Å)	Fz (eV/Å)
C1	-1.378	-3.020	-0.456	0.013	-0.018	0.012
S2	-0.481	-2.699	1.071	-0.021	-0.044	0.000
O3	-1.462	-2.064	1.988	0.013	0.002	-0.012
C4	0.510	-1.372	0.469	-0.148	0.006	0.037
C5	1.715	-1.324	-0.195	-0.050	0.088	0.012
C6	1.969	0.046	-0.461	0.115	0.243	-0.063
C7	0.921	0.775	0.061	-1.023	-1.712	0.828
C8	0.615	2.158	0.276	5.034	4.082	-5.032
C9	-0.669	2.719	-0.090	-1.637	-0.222	0.804
O10	-1.661	2.112	0.217	-1.099	-0.006	-0.307
O11	-0.708	3.946	-0.638	0.472	-0.263	0.040
N12	0.042	-0.101	0.626	0.189	-0.966	-0.089
H13	-1.882	-2.103	-0.755	-0.006	0.004	-0.001
H14	-2.101	-3.804	-0.240	0.009	0.010	0.000
H15	-0.671	-3.348	-1.217	-0.009	0.004	0.000
H16	2.332	-2.167	-0.456	0.000	0.021	-0.011
H17	2.830	0.458	-0.959	0.003	0.009	0.007
H18	1.024	2.631	1.123	0.085	0.241	1.527
H19	1.406	2.739	-0.581	-1.920	-1.410	2.208
H20	-1.640	4.191	-0.695	-0.004	-0.096	0.023
H21	-0.840	0.128	1.056	-0.020	0.028	0.019